Vibrations, calculated (isolated molecules, harmonic)

**FC(F)(F)c1ccc(/C=C/S)cc1, C9H7F3S**

Vibrational wavenumbers, cm⁻¹: 8, 28, 74, 94, 140, 196, 227, 259, 278, 356, 393, 408, 414, 437, 512, 585, 601, 643, 647, 741, 769, 807, 810, 847, 848, 866, 956, 977, 983, 989, 1034, 1092, 1131, 1175, 1204, 1208, 1232, 1289, 1321, 1340, 1353, 1360, 1444, 1557, 1618, 1657, 1666, 2703, 3149, 3181, 3183, 3194, 3207, 3215
Zero-point energy: 86.4 kcal/mol
Entropy at 298.15 K (vibrations below 60 cm^-1 counted as 60): 460.6 J/(mol K)
Rotational constants (GHz): 2.623, 0.235, 0.224

**FC(F)(F)c1ccc(/C=C\S)cc1, C9H7F3S**

Vibrational wavenumbers, cm⁻¹: 3, 30, 77, 112, 163, 197, 234, 268, 302, 353, 403, 414, 466, 526, 544, 584, 602, 634, 671, 701, 727, 766, 784, 848, 851, 870, 950, 977, 990, 1002, 1034, 1092, 1136, 1175, 1199, 1205, 1213, 1245, 1337, 1350, 1362, 1395, 1442, 1555, 1617, 1651, 1666, 2720, 3160, 3183, 3203, 3204, 3204, 3219
Zero-point energy: 86.7 kcal/mol
Entropy at 298.15 K (vibrations below 60 cm^-1 counted as 60): 454.4 J/(mol K)
Rotational constants (GHz): 1.815, 0.302, 0.274